Electron affinities of radicals (calculated, gas phase, 298.15 K, ±0.02 eV):

radical: anion; electron affinity (eV)
N#Cc1ccc(C[NH])nc1: N#Cc1ccc(C[NH-])nc1; 1.575
N#Cc1ccc(C[NH])cn1: N#Cc1ccc(C[NH-])cn1; 1.653
N#Cc1ccc(C[O])nc1: N#Cc1ccc(C[O-])nc1; 2.651
N#Cc1ccc(C[O])cn1: N#Cc1ccc(C[O-])cn1; 2.824
N#Cc1ccc([NH])nc1: N#Cc1ccc([NH-])nc1; 2.881